## Bond dissociation enthalpies, calculated (gas phase, 298.15 K, ±0.5 kcal/mol)

### OCc1cscc1CO

| bond | radicals formed | bond dissociation enthalpy (kcal/mol) |
| --- | --- | --- |
| C-H | OCc1[c]scc1CO + hydrogen atom ([H]) | 117.6 |
| O-H | [O]Cc1cscc1CO + hydrogen atom ([H]) | 106.8 |
| C-C | [CH2]O + OCc1[c]csc1 | 105.2 |
| C-H | O[CH]c1cscc1CO + hydrogen atom ([H]) | 85.9 |
| C-O | hydroxyl radical ([OH]) + [CH2]c1cscc1CO | 84.1 |

### OCc1cscc1Cl

| bond | radicals formed | bond dissociation enthalpy (kcal/mol) |
| --- | --- | --- |
| C-H | OCc1cs[c]c1Cl + hydrogen atom ([H]) | 119.5 |
| C-H | OCc1[c]scc1Cl + hydrogen atom ([H]) | 118.0 |
| O-H | [O]Cc1cscc1Cl + hydrogen atom ([H]) | 105.3 |
| C-C | [CH2]O + Clc1[c]csc1 | 104.2 |
| C-Cl | OCc1[c]csc1 + chlorine atom ([Cl]) | 99.0 |
| C-H | O[CH]c1cscc1Cl + hydrogen atom ([H]) | 84.0 |
| C-O | hydroxyl radical ([OH]) + [CH2]c1cscc1Cl | 81.9 |

### OCc1cscc1F

| bond | radicals formed | bond dissociation enthalpy (kcal/mol) |
| --- | --- | --- |
| C-F | OCc1[c]csc1 + fluorine atom ([F]) | 125.7 |
| C-H | OCc1cs[c]c1F + hydrogen atom ([H]) | 120.0 |
| C-H | OCc1[c]scc1F + hydrogen atom ([H]) | 118.2 |
| O-H | [O]Cc1cscc1F + hydrogen atom ([H]) | 105.1 |
| C-C | [CH2]O + Fc1[c]csc1 | 103.4 |
| C-H | O[CH]c1cscc1F + hydrogen atom ([H]) | 83.7 |
| C-O | hydroxyl radical ([OH]) + [CH2]c1cscc1F | 81.3 |